Electron affinities of radicals, computed (gas phase, 298.15 K, ±2 kJ/mol):

radical	anion	electron affinity (kJ/mol)
C=CC1=CC=C(Cc2ccccc2)[N]1	C=Cc1ccc(Cc2ccccc2)[n-]1	213.0
C=CC1=CC=C(Cl)[N]1	C=Cc1ccc(Cl)[n-]1	232.0
C=Cc1ccc([O])[nH]1	C=Cc1ccc([O-])[nH]1	162.7
C=CC1=CC=C(O)[N]1	C=Cc1ccc(O)[n-]1	181.6
C=CC1=CC=C[N]1	C=Cc1ccc[n-]1	206.1
CC#CC1=CC=C(C(C)C)[N]1	CC#Cc1ccc(C(C)C)[n-]1	211.5
CC#CC1=CC=C(C2CO2)[N]1	CC#Cc1ccc(C2CO2)[n-]1	229.5
CC#CC1=CC=C(CC)[N]1	CC#Cc1ccc(CC)[n-]1	207.8
CC#Cc1ccc(C[NH])[nH]1	CC#Cc1ccc(C[NH-])[nH]1	133.3
CC#CC1=CC=C(CN)[N]1	CC#Cc1ccc(CN)[n-]1	224.5